# Computed proton affinities (gas phase, 298.15 K, from a machine-learned potential, ±2 kJ/mol)

## C=Cc1nccc(O)n1

| ion formed | atom | proton affinity (kJ/mol) |
| --- | --- | --- |
| C=Cc1nc(O)cc[nH+]1 | N | 929 |
| C=Cc1nccc(O)[nH+]1 | N | 896 |
| C=Cc1nccc([OH2+])n1 | O | 710 |

## C=Cc1nccc(S(C)(=O)=O)n1

| ion formed | atom | proton affinity (kJ/mol) |
| --- | --- | --- |
| C=Cc1nccc(S(C)(=O)=O)[nH+]1 | N | 887 |
| C=Cc1nc(S(C)(=O)=O)cc[nH+]1 | N | 882 |
| C=Cc1nccc(S(C)(=O)=[OH+])n1 | O | 823 |

## C=Cc1nccc(S)n1

| ion formed | atom | proton affinity (kJ/mol) |
| --- | --- | --- |
| C=Cc1nc(S)cc[nH+]1 | N | 927 |
| C=Cc1nccc(S)[nH+]1 | N | 905 |
| C=Cc1nccc([SH2+])n1 | S | 756 |